Calculated conformers of O=C(O)c1ccccc1C(=O)[C@@H]1OCC[C@H]1C(=O)OCCl (gas phase, atoms numbered as in the SMILES, hydrogens last, machine-learned potential, ±0.4 kJ/mol):

conformer: shape | energy above the lowest (kJ/mol)
1: O1-C2-O3-H22 1°; O1-C2-C4-C5 155°; C8-C9-C10-O11 -48°; C9-C10-C12-O13 0°; C15-C16-C17-O18 94° | 0.00
2: O1-C2-O3-H22 0°; O1-C2-C4-C5 156°; C8-C9-C10-O11 -49°; C9-C10-C12-O13 7°; C15-C16-C17-O18 -104° | 3.72
3: O1-C2-O3-H22 3°; O1-C2-C4-C5 152°; C8-C9-C10-O11 -49°; C9-C10-C12-O13 -108°; C15-C16-C17-O18 -48° | 5.08
4: O1-C2-O3-H22 -5°; O1-C2-C4-C5 -36°; C8-C9-C10-O11 129°; C9-C10-C12-O13 -19°; C15-C16-C17-O18 104° | 8.41
5: O1-C2-O3-H22 3°; O1-C2-C4-C5 18°; C8-C9-C10-O11 54°; C9-C10-C12-O13 -157°; C15-C16-C17-O18 13° | 10.75